Proton affinities of Sc1nc2ccc(Cc3ccccc3)cc2[nH]1, computed (isolated molecules, 298.15 K, from a machine-learned potential, ±0.6 kcal/mol)

ion formed                         atom  proton affinity (kcal/mol)
Sc1[nH]c2cc(Cc3ccccc3)ccc2[nH+]1   N     229.4
[SH2+]c1nc2ccc(Cc3ccccc3)cc2[nH]1  S     182.9